# Conformers (calculated, isolated molecules, atoms numbered as in the SMILES, hydrogens last, ±0.1 kcal/mol)

## C[C@@H](c1nccc(C(=O)[C@@H]2CCCNC2)n1)c1nnno1

| conformer | shape | ΔE (kcal/mol) |
| --- | --- | --- |
| 1 | C1-C2-C3-N4 -69°; C6-C7-C8-O9 -3°; C7-C8-C10-C11 -159°; C1-C2-C17-N18 145°; C8 on C10 equatorial | 0.00 |
| 2 | C1-C2-C3-N4 -79°; C6-C7-C8-O9 7°; C7-C8-C10-C11 57°; C1-C2-C17-N18 152°; C8 on C10 equatorial | 2.30 |
| 3 | C1-C2-C3-N4 47°; C6-C7-C8-O9 -1°; C7-C8-C10-C11 -161°; C1-C2-C17-N18 123°; C8 on C10 equatorial | 2.53 |
| 4 | C1-C2-C3-N4 99°; C6-C7-C8-O9 11°; C7-C8-C10-C11 57°; C1-C2-C17-N18 -7°; C8 on C10 equatorial | 3.72 |
| 5 | C1-C2-C3-N4 104°; C6-C7-C8-O9 -7°; C7-C8-C10-C11 -156°; C1-C2-C17-N18 146° | 6.74 |

## C[C@@H](c1nccc(C(=O)[C@H]2CCCNC2)n1)c1nnno1

| conformer | shape | ΔE (kcal/mol) |
| --- | --- | --- |
| 1 | C1-C2-C3-N4 -81°; C6-C7-C8-O9 4°; C7-C8-C10-C11 73°; C1-C2-C17-N18 -8°; C8 on C10 axial | 0.00 |
| 2 | C1-C2-C3-N4 -76°; C6-C7-C8-O9 -1°; C7-C8-C10-C11 162°; C1-C2-C17-N18 -13°; C8 on C10 axial | 1.15 |
| 3 | C1-C2-C3-N4 86°; C6-C7-C8-O9 -4°; C7-C8-C10-C11 161°; C1-C2-C17-N18 0°; C8 on C10 equatorial | 1.18 |
| 4 | C1-C2-C3-N4 81°; C6-C7-C8-O9 0°; C7-C8-C10-C11 79°; C1-C2-C17-N18 3°; C8 on C10 equatorial | 1.55 |
| 5 | C1-C2-C3-N4 96°; C6-C7-C8-O9 4°; C7-C8-C10-C11 75°; C1-C2-C17-N18 151°; C8 on C10 axial | 1.86 |

## OC1COOC1

| conformer | shape | ΔE (kcal/mol) |
| --- | --- | --- |
| 1 | H7-O1-C2-C3 57° | 0.00 |
| 2 | H7-O1-C2-C3 80° | 0.83 |
| 3 | H7-O1-C2-C3 178° | 1.15 |

## C[C@@]1(CO)CCCO1

| conformer | shape | ΔE (kcal/mol) |
| --- | --- | --- |
| 1 | C1-C2-C3-O4 -171°; C2-C3-O4-H14 53° | 0.00 |
| 2 | C1-C2-C3-O4 -59°; C2-C3-O4-H14 -50° | 0.50 |
| 3 | C1-C2-C3-O4 60°; C2-C3-O4-H14 -76° | 2.30 |
| 4 | C1-C2-C3-O4 66°; C2-C3-O4-H14 -177° | 2.54 |
| 5 | C1-C2-C3-O4 55°; C2-C3-O4-H14 74° | 3.00 |